**Conformers of O=C[C@H](/C=C/[SiH3])c1ccncc1, computed (gas phase, atoms numbered as in the SMILES, hydrogens last, machine-learned potential, ±0.4 kJ/mol)**

conformer: shape | ΔE (kJ/mol)
1: O1-C2-C3-C4 2°; C2-C3-C4-C5 -133°; C2-C3-C7-C8 -128° | 0.0
2: O1-C2-C3-C4 10°; C2-C3-C4-C5 123°; C2-C3-C7-C8 -123° | 1.3
3: O1-C2-C3-C4 9°; C2-C3-C4-C5 127°; C2-C3-C7-C8 53° | 1.3
4: O1-C2-C3-C4 -115°; C2-C3-C4-C5 21°; C2-C3-C7-C8 -99° | 1.7